Bonds broken and formed, calculated (gas phase, 298.15 K, bond dissociation enthalpies in kJ/mol, ±2 kJ/mol):

FC(F)(F)n1nnnc1Cl + methane, C → chloromethane, CCl + FC(F)(F)n1cnnn1: ΔH -9.1 kJ/mol
  broken: Cl-C in FC(F)(F)n1nnnc1Cl 413.8, C-H in methane, C 438.0
  formed: Cl-C in chloromethane, CCl 349.7, C-H in FC(F)(F)n1cnnn1 511.2